Computed tautomers (gas phase, 298.15 K, ±0.5 kcal/mol)

| tautomer A | tautomer B | ΔH (A to B) (kcal/mol) | ΔG (A to B) (kcal/mol) | B at equilibrium (%) |
| --- | --- | --- | --- | --- |
| O=C(O)CCC(=O)C1CO1 | O=C(O)CC=C(O)C1CO1 | 10.0 | 9.9 | <1 |
| O=C(O)CCC(=O)C1CO1 | OC(O)=CCC(O)=C1CO1 | 48.2 | 48.1 | <1 |
| O=C(O)CCC(=O)C1CO1 | OC(O)=CC=C(O)C1CO1 | 28.0 | 28.6 | <1 |
| O=C(O)CCC(=O)C1CO1 | O=C(CC=C(O)O)C1CO1 | 24.3 | 24.8 | <1 |
| CC(=O)OC1CCCCC1N(C)C | C=C(O)OC1CCCCC1N(C)C | 29.5 | 30.7 | <1 |